**Bonds broken and formed, calculated (gas phase, 298.15 K, bond dissociation enthalpies in kJ/mol, from a machine-learned potential, ±2 kJ/mol)**

N#CCC(O)CC(=O)O + hydrogen peroxide (OO) → water (O) + N#CCC(O)C(O)C(=O)O: ΔH -263.9 kJ/mol
  broken: H-C in N#CCC(O)CC(=O)O 411.7, O-O in hydrogen peroxide (OO) 209.5
  formed: H-O in water (O) 496.4, C-O in N#CCC(O)C(O)C(=O)O 388.7

N#CCC(O)CC(N)=O + hydrogen peroxide (OO) → NC(=O)CO + N#CCC(O)O: ΔH -226.0 kJ/mol
  broken: C-C in N#CCC(O)CC(N)=O 370.3, O-O in hydrogen peroxide (OO) 209.5
  formed: C-O in NC(=O)CO 385.9, C-O in N#CCC(O)O 419.9

N#CCC(O)CC1CC1 + hydrogen fluoride (F) → OC(F)CC1CC1 + acetonitrile (CC#N): ΔH 9.2 kJ/mol
  broken: C-C in N#CCC(O)CC1CC1 337.8, F-H in hydrogen fluoride (F) 570.3
  formed: C-F in OC(F)CC1CC1 495.8, C-H in acetonitrile (CC#N) 403.1